Reaction energies, calculated (gas phase, 298.15 K, from a machine-learned potential, ±0.8 kcal/mol)

reaction	reaction enthalpy (kcal/mol)	ΔG (kcal/mol)
NC(=O)c1ccc(C2CC2)cc1 + O[N+](=O)[O-] → NC(=O)c1ccc(C2CC2)c([N+](=O)[O-])c1 + O	-27.1	-25.7
NC(=O)c1ccc(C2CC2)cc1 + ClCl → NC(=O)c1ccc(C2(Cl)CC2)cc1 + Cl	-27.8	-27.3
NC(=O)c1ccc(C2CC2)cc1 + C → Cc1ccc(C2CC2)cc1 + NC=O	8.8	5.5
NC(=O)c1ccc(C2CC2)cc1 + ClCl → NC(=O)c1ccc(C2CC2)c(Cl)c1 + Cl	-28.5	-28.1
N#Cc1nc2ccc(O)cc2[nH]1 + C → C#N + Cc1nc2ccc(O)cc2[nH]1	1.8	0.9
N#Cc1nc2ccc(O)cc2[nH]1 + O[N+](=O)[O-] → N#Cc1nc2c([N+](=O)[O-])cc(O)cc2[nH]1 + O	-23.5	-22.2
N#Cc1nc2ccc(O)cc2[nH]1 + O[N+](=O)[O-] → N#Cc1nc2ccc(O)c([N+](=O)[O-])c2[nH]1 + O	-35.1	-32.7
N#Cc1nc2ccc(O)cc2[nH]1 + ClCl → N#Cc1nc2cc(Cl)c(O)cc2[nH]1 + Cl	-29.7	-29.0